**Effects of one substituent (calculated, isolated molecules, 298.15 K, from a machine-learned potential, ±0.6 kcal/mol)**

**Bond dissociation enthalpy**

| substituent | molecule | product | bond dissociation enthalpy (kcal/mol) |
| --- | --- | --- | --- |
| benzyl | O=C(NCS)c1cccc(Cc2ccccc2)c1 | O=C(NCS)c1[c]ccc(Cc2ccccc2)c1 + [H] | 111.2 |
| vinyl | C=Cc1cccc(C(=O)NCS)c1 | C=Cc1cc[c]c(C(=O)NCS)c1 + [H] | 111.3 |
| isopropyl | CC(C)c1cccc(C(=O)NCS)c1 | CC(C)c1cc[c]c(C(=O)NCS)c1 + [H] | 111.3 |
| ethyl | CCc1cccc(C(=O)NCS)c1 | CCc1cc[c]c(C(=O)NCS)c1 + [H] | 111.3 |
| acetyl | CC(=O)c1cccc(C(=O)NCS)c1 | CC(=O)c1cc[c]c(C(=O)NCS)c1 + [H] | 111.4 |
| cyano | N#Cc1cccc(C(=O)NCS)c1 | N#Cc1cc[c]c(C(=O)NCS)c1 + [H] | 111.5 |
| carboxy | O=C(O)c1cccc(C(=O)NCS)c1 | O=C(NCS)c1[c]ccc(C(=O)O)c1 + [H] | 111.6 |
| methoxycarbonyl | COC(=O)c1cccc(C(=O)NCS)c1 | COC(=O)c1cc[c]c(C(=O)NCS)c1 + [H] | 111.8 |
| trifluoromethyl | O=C(NCS)c1cccc(C(F)(F)F)c1 | O=C(NCS)c1[c]ccc(C(F)(F)F)c1 + [H] | 111.8 |
| bromo | O=C(NCS)c1cccc(Br)c1 | O=C(NCS)c1[c]ccc(Br)c1 + [H] | 111.9 |
| chloro | O=C(NCS)c1cccc(Cl)c1 | O=C(NCS)c1[c]ccc(Cl)c1 + [H] | 111.9 |
| acetamido | CC(=O)Nc1cccc(C(=O)NCS)c1 | CC(=O)Nc1cc[c]c(C(=O)NCS)c1 + [H] | 112.0 |
| methoxy | COc1cccc(C(=O)NCS)c1 | COc1cc[c]c(C(=O)NCS)c1 + [H] | 112.0 |
| fluoro | O=C(NCS)c1cccc(F)c1 | O=C(NCS)c1[c]ccc(F)c1 + [H] | 112.1 |
| hydroxy | O=C(NCS)c1cccc(O)c1 | O=C(NCS)c1[c]ccc(O)c1 + [H] | 112.1 |
| amino | Nc1cccc(C(=O)NCS)c1 | Nc1cc[c]c(C(=O)NCS)c1 + [H] | 112.1 |
| dimethylamino | CN(C)c1cccc(C(=O)NCS)c1 | CN(C)c1cc[c]c(C(=O)NCS)c1 + [H] | 112.2 |
| acetoxy | CC(=O)Oc1cccc(C(=O)NCS)c1 | CC(=O)Oc1cc[c]c(C(=O)NCS)c1 + [H] | 112.2 |
| methylsulfonyl | CS(=O)(=O)c1cccc(C(=O)NCS)c1 | CS(=O)(=O)c1cc[c]c(C(=O)NCS)c1 + [H] | 112.5 |
| nitro | O=C(NCS)c1cccc([N+](=O)[O-])c1 | O=C(NCS)c1[c]ccc([N+](=O)[O-])c1 + [H] | 112.5 |

| substituent | molecule | product | bond dissociation enthalpy (kcal/mol) |
| --- | --- | --- | --- |
| phenyl | CSN1CCN(c2ccccc2)CC1 | CSN1C[CH]N(c2ccccc2)CC1 + [H] | 91.8 |
| isopropyl | CSN1CCN(C(C)C)CC1 | CSN1C[CH]N(C(C)C)CC1 + [H] | 92.4 |
| benzyl | CSN1CCN(Cc2ccccc2)CC1 | CSN1C[CH]N(Cc2ccccc2)CC1 + [H] | 92.4 |
| tert-butyl | CSN1CCN(C(C)(C)C)CC1 | CSN1C[CH]N(C(C)(C)C)CC1 + [H] | 92.5 |
| hydroxymethyl | CSN1CCN(CO)CC1 | CSN1C[CH]N(CO)CC1 + [H] | 93.0 |
| methyl | CSN1CCN(C)CC1 | CSN1C[CH]N(C)CC1 + [H] | 93.1 |
| vinyl | C=CN1CCN(SC)CC1 | C=CN1[CH]CN(SC)CC1 + [H] | 93.1 |
| H | CSN1CCNCC1 | CSN1C[CH]NCC1 + [H] | 93.3 |
| ethyl | CCN1CCN(SC)CC1 | CCN1[CH]CN(SC)CC1 + [H] | 93.5 |
| amino | CSN1CCN(N)CC1 | CSN1C[CH]N(N)CC1 + [H] | 94.1 |
| methylthio | CSN1CCN(SC)CC1 | CSN1[CH]CN(SC)CC1 + [H] | 94.1 |
| ethynyl | C#CN1CCN(SC)CC1 | C#CN1[CH]CN(SC)CC1 + [H] | 94.8 |
| methoxycarbonyl | COC(=O)N1CCN(SC)CC1 | COC(=O)N1[CH]CN(SC)CC1 + [H] | 95.0 |
| acetamido | CSN1CCN(NC(C)=O)CC1 | CSN1C[CH]N(NC(C)=O)CC1 + [H] | 95.0 |
| carbamoyl | CSN1CCN(C(N)=O)CC1 | CSN1C[CH]N(C(N)=O)CC1 + [H] | 95.5 |
| methylsulfonyl | CSN1CCN(S(C)(=O)=O)CC1 | CSN1C[CH]N(S(C)(=O)=O)CC1 + [H] | 95.8 |
| methoxy | CON1CCN(SC)CC1 | CON1[CH]CN(SC)CC1 + [H] | 96.5 |
| hydroxy | CSN1CCN(O)CC1 | CSN1C[CH]N(O)CC1 + [H] | 96.7 |
| cyano | CSN1CCN(C#N)CC1 | CSN1C[CH]N(C#N)CC1 + [H] | 97.0 |
| trifluoromethyl | CSN1CCN(C(F)(F)F)CC1 | CSN1C[CH]N(C(F)(F)F)CC1 + [H] | 97.5 |

**Cleavage of the disulfide with hydrogen with [H][H]**

| substituent | molecule | product | reaction enthalpy (kcal/mol) |
| --- | --- | --- | --- |
| methylsulfonyl | CS(=O)(=O)CSSCC(=O)O | CS(=O)(=O)CS + O=C(O)CS | -4.6 |
| methylsulfinyl | CS(=O)CSSCC(=O)O | CS(=O)CS + O=C(O)CS | -4.5 |
| H | CSSCC(=O)O | CS + O=C(O)CS | -4.3 |
| methyl | CCSSCC(=O)O | CCS + O=C(O)CS | -3.9 |
| isopropyl | CC(C)CSSCC(=O)O | CC(C)CS + O=C(O)CS | -3.6 |
| 4-nitrophenyl | O=C(O)CSSCc1ccc([N+](=O)[O-])cc1 | O=C(O)CS + O=[N+]([O-])c1ccc(CS)cc1 | -2.1 |